Calculated positions (Å), displacements from the relaxed shape (Å), forces (eV/Å, ±0.009) and work on the way back, half of force times distance (eV), a distorted molecule. Atoms in the order of the SMILES, hydrogens last

N#Cc1ccc([C@@H]2CC[C@H](CN)C2)cc1

atom x y z dx dy dz Fx Fy Fz work
N1 4.152 -0.095 5.131 0.012 -0.024 0.019 1.858 0.233 1.817 -0.026
C2 3.424 -0.228 4.267 0.056 -0.029 0.008 -3.160 -0.234 -2.348 0.094
C3 2.357 -0.348 3.275 -0.052 0.014 0.069 1.656 0.450 -3.024 0.144
C4 1.219 -1.108 3.397 0.025 -0.113 -0.063 2.772 2.439 0.956 0.133
C5 0.311 -1.155 2.449 0.040 -0.006 0.016 -2.377 0.520 -6.902 0.104
C6 0.418 -0.674 1.043 -0.119 0.007 -0.104 7.185 1.947 4.957 0.678
C7 -0.401 -0.761 -0.084 0.074 0.069 -0.128 -6.470 -1.739 1.827 0.416
C8 0.091 -1.520 -1.262 0.022 -0.018 -0.013 -2.383 0.942 -1.115 0.027
C9 -0.571 -0.484 -2.342 -0.218 0.103 0.069 13.205 -9.759 -8.401 2.232
C10 -1.554 0.236 -1.974 -0.036 0.002 -0.114 -8.095 4.741 5.878 0.185
C11 -1.836 1.490 -2.720 -0.007 0.015 -0.050 -1.607 -2.922 -0.457 0.005
N12 -2.835 2.152 -2.067 0.135 -0.041 0.038 -6.931 2.461 -7.842 0.667
C13 -1.159 0.598 -0.565 -0.101 0.085 -0.134 6.404 -2.488 -1.645 0.319
C14 1.794 0.011 0.857 0.032 0.059 -0.053 -6.052 -3.452 4.134 0.308
C15 2.576 0.147 1.929 -0.116 0.034 0.007 4.937 0.673 2.045 0.268
H16 1.013 -1.236 4.366 0.035 0.125 -0.088 -1.296 -1.826 3.412 0.287
H17 -0.570 -1.677 2.569 0.101 -0.035 -0.066 -1.909 -1.034 0.799 0.105
H18 -1.374 -1.388 0.402 -0.076 0.046 -0.028 1.995 1.206 -1.489 0.027
H19 1.141 -1.608 -1.279 -0.006 0.028 -0.072 1.291 0.470 -0.484 -0.020
H20 -0.251 -2.563 -1.273 0.118 -0.069 0.085 -0.409 0.440 -0.182 0.047
H21 0.428 0.073 -2.624 -0.035 -0.020 0.045 -1.939 -0.252 0.383 -0.045
H22 -0.702 -1.157 -3.371 -0.090 -0.016 -0.059 -0.034 1.761 2.208 0.078
H23 -2.409 -0.446 -1.750 0.010 -0.059 0.073 -0.324 0.873 -0.880 0.059
H24 -1.034 2.088 -2.721 -0.118 0.003 0.014 3.864 1.569 -0.827 0.231
H25 -2.189 1.176 -3.680 -0.098 -0.008 0.008 0.084 0.339 -0.916 0.009
H26 -2.730 2.531 -1.257 -0.011 -0.074 -0.042 1.524 2.662 6.149 0.236
H27 -3.279 3.031 -2.759 -0.039 0.073 -0.051 1.682 -3.351 2.747 0.225
H28 -0.391 1.341 -0.394 -0.123 0.069 0.059 0.352 0.709 -0.987 0.026
H29 -1.754 0.753 0.164 0.095 -0.116 -0.065 -5.160 1.219 4.319 0.456
H30 2.044 0.332 -0.028 0.054 0.010 0.052 1.447 1.732 -4.576 0.071
H31 3.660 0.538 1.732 0.024 -0.065 0.001 -2.113 -0.326 0.443 0.015

Sum of the work: 7.364 eV. Energy above the relaxed shape: 7.274 eV